Vibrations (computed, gas phase, harmonic)

**CC(=O)C[C@H]1COC(=O)[C@@H]1CF, C8H11FO3**

Frequencies (harmonic, cm-1): 30, 54, 65, 98, 112, 125, 171, 180, 274, 292, 318, 352, 460, 497, 536, 579, 612, 687, 715, 818, 840, 876, 931, 972, 982, 997, 1049, 1068, 1099, 1131, 1143, 1168, 1193, 1204, 1227, 1231, 1279, 1286, 1311, 1363, 1367, 1386, 1403, 1428, 1433, 1460, 1475, 1487, 1522, 1532, 1772, 1840, 3024, 3030, 3042, 3046, 3058, 3070, 3082, 3116, 3139, 3167, 3174
Zero-point energy: 486.7 kJ/mol
Entropy at 298.15 K (vibrations below 60 cm^-1 counted as 60): 464.5 J/(mol K)
Rotational constants (GHz): 1.425, 0.596, 0.446

**CP(C)[C@H]1CN(C(=O)c2ncsn2)C[C@H]1S(N)(=O)=O, C9H15N4O3PS2**

Frequencies (harmonic, cm-1): 32, 43, 57, 74, 87, 94, 117, 120, 162, 195, 200, 207, 220, 222, 249, 261, 268, 283, 299, 324, 337, 375, 397, 420, 471, 481, 511, 514, 525, 592, 646, 667, 693, 714, 729, 732, 782, 788, 815, 828, 834, 853, 874, 880, 906, 918, 930, 961, 971, 990, 996, 1005, 1024, 1073, 1111, 1174, 1186, 1200, 1226, 1241, 1254, 1261, 1296, 1316, 1318, 1329, 1332, 1353, 1373, 1393, 1402, 1466, 1470, 1472, 1476, 1488, 1512, 1522, 1535, 1569, 1733, 3017, 3022, 3024, 3048, 3057, 3095, 3104, 3110, 3111, 3127, 3146, 3159, 3238, 3484, 3658
Zero-point energy: 676.8 kJ/mol
Entropy at 298.15 K (vibrations below 60 cm^-1 counted as 60): 598.9 J/(mol K)
Rotational constants (GHz): 0.630, 0.199, 0.172

**CO[C@](O)(CC1CCC1)C1CC1, C10H18O2**

Frequencies (harmonic, cm-1): 51, 74, 97, 125, 134, 170, 195, 196, 239, 299, 321, 336, 382, 414, 437, 490, 571, 605, 650, 729, 782, 800, 804, 836, 854, 908, 922, 941, 958, 966, 987, 994, 1036, 1055, 1072, 1089, 1105, 1119, 1136, 1143, 1148, 1186, 1198, 1209, 1211, 1226, 1233, 1252, 1258, 1263, 1274, 1290, 1302, 1345, 1364, 1409, 1447, 1462, 1471, 1482, 1487, 1491, 1510, 1515, 1517, 1526, 3024, 3040, 3048, 3049, 3059, 3066, 3083, 3099, 3108, 3121, 3132, 3143, 3148, 3152, 3172, 3238, 3252, 3804
Zero-point energy: 704.8 kJ/mol
Entropy at 298.15 K (vibrations below 60 cm^-1 counted as 60): 462.9 J/(mol K)
Rotational constants (GHz): 1.346, 0.679, 0.553

**COc1ccc(C/C(O)=C\C(C)=O)cc1, C12H14O3**

Frequencies (harmonic, cm-1): 14, 30, 44, 66, 102, 110, 150, 169, 184, 227, 264, 295, 334, 372, 394, 425, 434, 482, 501, 526, 532, 592, 604, 644, 653, 727, 788, 822, 834, 855, 864, 868, 939, 953, 962, 983, 985, 1032, 1043, 1081, 1126, 1174, 1183, 1193, 1198, 1214, 1230, 1264, 1285, 1308, 1332, 1339, 1358, 1390, 1440, 1454, 1475, 1480, 1481, 1485, 1507, 1517, 1554, 1627, 1664, 1675, 1743, 3023, 3042, 3043, 3092, 3112, 3141, 3161, 3164, 3169, 3178, 3182, 3207, 3221, 3739
Zero-point energy: 622.4 kJ/mol
Entropy at 298.15 K (vibrations below 60 cm^-1 counted as 60): 514.7 J/(mol K)
Rotational constants (GHz): 1.899, 0.229, 0.223

**FC(F)/C=C\Oc1ccccc1, C9H8F2O**

Frequencies (harmonic, cm-1): 28, 40, 51, 114, 154, 255, 302, 377, 420, 464, 486, 524, 562, 600, 622, 698, 707, 770, 782, 840, 852, 916, 963, 983, 1003, 1016, 1029, 1047, 1082, 1099, 1128, 1170, 1175, 1188, 1247, 1283, 1324, 1353, 1370, 1384, 1468, 1492, 1531, 1642, 1648, 1730, 3135, 3178, 3188, 3195, 3204, 3211, 3216, 3223
Zero-point energy: 397.6 kJ/mol
Entropy at 298.15 K (vibrations below 60 cm^-1 counted as 60): 429.9 J/(mol K)
Rotational constants (GHz): 2.808, 0.372, 0.351

**CC(C)/C=C/C=C/C=C/c1ccc(C#N)cc1, C16H17N**

Frequencies (harmonic, cm-1): 17, 31, 33, 42, 88, 102, 132, 153, 156, 184, 221, 228, 239, 274, 290, 330, 340, 379, 406, 429, 454, 482, 490, 536, 549, 555, 591, 658, 732, 745, 812, 845, 847, 857, 868, 877, 901, 932, 944, 967, 972, 975, 986, 989, 1025, 1036, 1129, 1133, 1133, 1160, 1189, 1196, 1205, 1224, 1236, 1247, 1277, 1312, 1321, 1323, 1331, 1338, 1346, 1356, 1399, 1400, 1419, 1444, 1494, 1496, 1508, 1517, 1545, 1600, 1641, 1651, 1673, 1696, 2277, 3029, 3031, 3036, 3102, 3107, 3116, 3118, 3120, 3137, 3142, 3146, 3147, 3159, 3185, 3197, 3210, 3212
Zero-point energy: 742.3 kJ/mol
Entropy at 298.15 K (vibrations below 60 cm^-1 counted as 60): 558.6 J/(mol K)
Rotational constants (GHz): 2.490, 0.097, 0.095